# Bond strengths (computed, gas phase, 298.15 K, from a machine-learned potential, ±0.5 kcal/mol)

## N#CC=CC(=O)OCC1CO1

bond	radicals formed	bond dissociation enthalpy (kcal/mol)
C-O	N#CC=CC([O])=O + [CH2]C1CO1	88.5
C-C	[CH2]OC(=O)C=CC#N + [CH]1CO1	94.6
C-H	N#CC=CC(=O)O[CH]C1CO1 + hydrogen atom ([H])	96.4
C-O	N#CC=C[C]=O + [O]CC1CO1	101.3
C-H	N#CC=CC(=O)OCC1[CH]O1 + hydrogen atom ([H])	103.7
C-H	N#CC=CC(=O)OC[C]1CO1 + hydrogen atom ([H])	104.4
C-C	[CH]=CC#N + O=[C]OCC1CO1	106.4
C-H	N#C[C]=CC(=O)OCC1CO1 + hydrogen atom ([H])	107.9
C-H	N#CC=[C]C(=O)OCC1CO1 + hydrogen atom ([H])	114.9
C-C	[C]#N + [CH]=CC(=O)OCC1CO1	131.4

## CC#CCC(=N)OCCO

bond	radicals formed	bond dissociation enthalpy (kcal/mol)
C-C	[CH2]C#CC + N=[C]OCCO	84.7
C-H	CC#C[CH]C(=N)OCCO + hydrogen atom ([H])	84.7
C-O	CC#CCC(=N)[O] + [CH2]CO	85.0
C-C	[CH2]OC(=N)CC#CC + [CH2]O	88.5
C-H	CC#CCC(=N)OC[CH]O + hydrogen atom ([H])	90.7
C-H	[CH2]C#CCC(=N)OCCO + hydrogen atom ([H])	91.6
C-O	[CH2]COC(=N)CC#CC + hydroxyl radical ([OH])	96.9
C-H	CC#CCC(=N)O[CH]CO + hydrogen atom ([H])	99.7
N-H	CC#CCC(=[N])OCCO + hydrogen atom ([H])	101.7
C-O	CC#CC[C]=N + [O]CCO	102.3
O-H	CC#CCC(=N)OCC[O] + hydrogen atom ([H])	107.9
C-C	[C]#CC + [CH2]C(=N)OCCO	119.3
C-C	methyl radical ([CH3]) + [C]#CCC(=N)OCCO	126.6